**Calculated enthalpies of isomers (isolated molecules, 298.15 K)**

C9H11N9O2S2 (±0.014 eV)

isomer: ΔH relative to the lowest isomer listed (eV)
- NC(=O)[C@@H]1SCO[C@@H](Nc2nnsn2)[C@H]1/C=C/n1ncnn1: 0.208
- NC(=O)[C@@H]1SCO[C@@H](Nc2nnsn2)[C@@H]1/C=C/n1ncnn1: 0.049
- NC(=O)[C@@H]1SCO[C@H](Nc2nnsn2)[C@@H]1/C=C/n1ncnn1: 0.018
- NC(=O)[C@@H]1SCO[C@@H](Nc2nnsn2)[C@@H]1/C=C\n1ncnn1: 0.000

C6H8O2S (±0.008 eV)

- C#CC/C(O)=C\[S@@](C)=O: 0.378
- C#CC/C(O)=C/[S@@](C)=O: 0.000

C4H6O2S (±0.014 eV)

- OCC(=S)[C@@H]1CO1: 1.974
- O=C(S)C[C@@H]1CO1: 1.226
- O=C=C(CO)CS: 1.217
- CSC(=O)CC=O: 0.265
- CC(=O)CC(=O)S: 0.000

C6H12FN (±0.008 eV)

- C/C(=C/N(C)C)CF: 0.037
- C/C(=C\N(C)C)CF: 0.000

C10H22Si (±0.009 eV)

- C[Si](C)(C)[C@H]1CC[C@@H](C)CC1: 0.082
- C[Si](C)(C)[C@H]1CC[C@H](C)CC1: 0.000

C14H13NO2S (±0.03 eV)

- O=C(CCc1ccccc1)O/N=C\c1cccs1: 1.564
- Nc1ccc(C(=O)CCC(=O)c2cccs2)cc1: 0.000

C5H5ClFNO2 (±0.009 eV)

- O=C1NC(=O)[C@H](CF)[C@@H]1Cl: 0.079
- O=C1NC(=O)[C@@H](CF)[C@@H]1Cl: 0.000

C11H16N2 (±0.01 eV)

- Cc1ccc(/C=C\N(C)CN)cc1: 0.207
- Cc1ccc(/C=C/N(C)CN)cc1: 0.000